Conformers, computed (isolated molecules, atoms numbered as in the SMILES, hydrogens last, from a machine-learned potential, ±0.1 kcal/mol):

O=[N+]([O-])[C@@]12CCS[C@H](Nc3ccccn3)[C@@H]1CCOC2

conformer: shape | relative energy (kcal/mol)
1: O1-N2-C4-C5 41°; S7-C8-N9-C10 173°; C8-N9-C10-C11 -27°; N2 on C4 axial; C20 on C4 equatorial; N9 on C8 equatorial; C17 on C16 axial; N2 on C4 equatorial; C5 on C4 axial; C8 on C16 equatorial | 0.00
2: O1-N2-C4-C5 -160°; S7-C8-N9-C10 80°; C8-N9-C10-C11 -160°; N2 on C4 axial; C20 on C4 equatorial; N9 on C8 equatorial; C17 on C16 axial; N2 on C4 equatorial; C5 on C4 axial; C8 on C16 equatorial | 0.22
3: O1-N2-C4-C5 37°; S7-C8-N9-C10 129°; C8-N9-C10-C11 24°; N2 on C4 axial; C20 on C4 equatorial; N9 on C8 equatorial; C17 on C16 axial; N2 on C4 equatorial; C5 on C4 axial; C8 on C16 equatorial | 0.53
4: O1-N2-C4-C5 -172°; S7-C8-N9-C10 149°; C8-N9-C10-C11 -166°; N2 on C4 axial; C20 on C4 equatorial; N9 on C8 equatorial; C17 on C16 axial; N2 on C4 equatorial; C5 on C4 axial; C8 on C16 equatorial | 1.09

O=[N+]([O-])[C@@]12CCSC[C@@H]1SC2

conformer: shape; relative energy (kcal/mol)
1: O1-N2-C4-C5 85°; 0.00
2: O1-N2-C4-C5 169°; 2.03
3: O1-N2-C4-C5 -83°; 3.89

O=[N+]([O-])[C@@]12CCSC[C@H]1SC2

conformer: shape | relative energy (kcal/mol)
1: O1-N2-C4-C5 81°; N2 on C4 axial; C11 on C4 equatorial; S10 on C9 equatorial | 0.00
2: O1-N2-C4-C5 51° | 4.38

O=[N+]([O-])[C@@]12CSC[C@@H](B(O)O)[C@@]1(F)CS2

1: O1-N2-C4-C5 44°; C7-C8-B9-O10 11°; C8-B9-O10-H21 21°; C8-B9-O11-H22 179°; N2 on C4 axial; S15 on C4 equatorial; B9 on C8 axial; F13 on C12 axial; C14 on C12 equatorial | 0.00
2: O1-N2-C4-C5 -135°; C7-C8-B9-O10 0°; C8-B9-O10-H21 -178°; C8-B9-O11-H22 179°; N2 on C4 axial; S15 on C4 equatorial; B9 on C8 axial; F13 on C12 axial; C14 on C12 equatorial | 2.58
3: O1-N2-C4-C5 -148°; C7-C8-B9-O10 175°; C8-B9-O10-H21 177°; C8-B9-O11-H22 10° | 4.73

O=[N+]([O-])[C@@]12CSC[C@@H](B(O)O)[C@]1(F)CS2

1: O1-N2-C4-C5 103°; C7-C8-B9-O10 83°; C8-B9-O10-H21 10°; C8-B9-O11-H22 176°; hydrogen bond O10-H···O3 1.89 Å | 0.00
2: O1-N2-C4-C5 151°; C7-C8-B9-O10 3°; C8-B9-O10-H21 -179°; C8-B9-O11-H22 -178° | 1.66
3: O1-N2-C4-C5 87°; C7-C8-B9-O10 -3°; C8-B9-O10-H21 179°; C8-B9-O11-H22 -179° | 3.90
4: O1-N2-C4-C5 87°; C7-C8-B9-O10 -80°; C8-B9-O10-H21 -3°; C8-B9-O11-H22 -1° | 4.64
5: O1-N2-C4-C5 -71°; C7-C8-B9-O10 -142°; C8-B9-O10-H21 -178°; C8-B9-O11-H22 178° | 6.32

O=[N+]([O-])[C@@]12CSC[C@H](B(O)O)[C@@]1(F)CS2

1: O1-N2-C4-C5 44°; C7-C8-B9-O10 -158°; C8-B9-O10-H21 -178°; C8-B9-O11-H22 178°; N2 on C4 axial; S15 on C4 equatorial; B9 on C8 equatorial; F13 on C12 axial; C14 on C12 equatorial | 0.00
2: O1-N2-C4-C5 -141°; C7-C8-B9-O10 98°; C8-B9-O10-H21 4°; C8-B9-O11-H22 0°; N2 on C4 axial; S15 on C4 equatorial; B9 on C8 equatorial; F13 on C12 axial; C14 on C12 equatorial | 0.30
3: O1-N2-C4-C5 30°; C7-C8-B9-O10 -32°; C8-B9-O10-H21 -11°; C8-B9-O11-H22 178° | 1.26